## Electron affinities of radicals (calculated, gas phase, 298.15 K, ±0.03 eV)

radical: anion; electron affinity (eV)
- CO[C](CCO)C(=O)NCOC(C)=O: CO[C-](CCO)C(=O)NCOC(C)=O; 1.919
- C#CN1CCOC(C[O])C1: C#CN1CCOC(C[O-])C1; 2.211
- [C]#CN1CCOC(CO)C1: [C-]#CN1CCOC(CO)C1; 2.225
- [CH2]C(=O)OCNC(=O)C(CCO)OC: [CH2-]C(=O)OCNC(=O)C(CCO)OC; 2.432
- COC(CCO)C(=O)[N]COC(C)=O: COC(CCO)C(=O)[N-]COC(C)=O; 3.657